**Computed conformers (isolated molecules, atoms numbered as in the SMILES, hydrogens last, from a machine-learned potential, ±0.1 kcal/mol)**

**C=CC[C@@H]1CC[C@@H](C(=C)C)C1=O**

conformer: shape | relative energy (kcal/mol)
1: C1-C2-C3-C4 117°; C2-C3-C4-C5 -65°; C6-C7-C8-C9 -117° | 0.00
2: C1-C2-C3-C4 -117°; C2-C3-C4-C5 60°; C6-C7-C8-C9 11° | 0.05
3: C1-C2-C3-C4 102°; C2-C3-C4-C5 54°; C6-C7-C8-C9 8° | 0.52
4: C1-C2-C3-C4 116°; C2-C3-C4-C5 -69°; C6-C7-C8-C9 9° | 0.61

**C=CC[C@@H]1CC[C@H](C(=C)C)C1=O**

1: C1-C2-C3-C4 -119°; C2-C3-C4-C5 59°; C6-C7-C8-C9 -11° | 0.00
2: C1-C2-C3-C4 118°; C2-C3-C4-C5 -65°; C6-C7-C8-C9 -9° | 0.11
3: C1-C2-C3-C4 116°; C2-C3-C4-C5 -69°; C6-C7-C8-C9 115° | 0.45
4: C1-C2-C3-C4 -116°; C2-C3-C4-C5 -64°; C6-C7-C8-C9 -10° | 0.54
5: C1-C2-C3-C4 103°; C2-C3-C4-C5 56°; C6-C7-C8-C9 -6° | 0.74

**NS(=O)(=O)c1ccoc1OC(=O)c1cncnc1OCNO**

1: H23-N1-S2-O3 175°; N1-S2-C5-C6 90°; O8-C9-O10-C11 -127°; C9-O10-C11-O12 12°; O10-C11-C13-C14 -27°; hydrogen bond N1-H···O12 2.12 Å; hydrogen bond O22-H···O4 1.99 Å | 0.00
2: H23-N1-S2-O3 -2°; N1-S2-C5-C6 96°; O8-C9-O10-C11 91°; C9-O10-C11-O12 -11°; O10-C11-C13-C14 159°; hydrogen bond N1-H···O22 2.06 Å; hydrogen bond O22-H···O4 1.99 Å | 1.21
3: H23-N1-S2-O3 -41°; N1-S2-C5-C6 83°; O8-C9-O10-C11 -125°; C9-O10-C11-O12 17°; O10-C11-C13-C14 -148°; hydrogen bond N1-H···O12 2.26 Å | 2.92
4: H23-N1-S2-O3 43°; N1-S2-C5-C6 85°; O8-C9-O10-C11 -121°; C9-O10-C11-O12 13°; O10-C11-C13-C14 43°; hydrogen bond N1-H···O12 2.26 Å; hydrogen bond O22-H···O12 2.06 Å | 3.57
5: H23-N1-S2-O3 -131°; N1-S2-C5-C6 107°; O8-C9-O10-C11 74°; C9-O10-C11-O12 -8°; O10-C11-C13-C14 144° | 5.67

**C=CCc1ccc(C2CCC2)o1**

1: C1-C2-C3-C4 -6°; C2-C3-C4-C5 103°; C6-C7-C8-C9 125° | 0.00
2: C1-C2-C3-C4 -121°; C2-C3-C4-C5 110°; C6-C7-C8-C9 -131° | 0.30
3: C1-C2-C3-C4 -3°; C2-C3-C4-C5 104°; C6-C7-C8-C9 5° | 1.34
4: C1-C2-C3-C4 -5°; C2-C3-C4-C5 104°; C6-C7-C8-C9 51° | 1.42
5: C1-C2-C3-C4 121°; C2-C3-C4-C5 -111°; C6-C7-C8-C9 109° | 1.49

**O=C(OB(O)[C@@H]1CCCN1)Oc1cccc2c1CCCCN2**

1: O1-C2-O3-B4 -18°; C2-O3-B4-O5 169°; O3-B4-O5-H23 178°; O3-B4-C6-C7 -54°; O1-C2-O11-C12 0°; hydrogen bond O5-H···N10 2.02 Å | 0.00
2: O1-C2-O3-B4 2°; C2-O3-B4-O5 -1°; O3-B4-O5-H23 0°; O3-B4-C6-C7 83°; O1-C2-O11-C12 0°; hydrogen bond O5-H···O1 1.88 Å | 0.38
3: O1-C2-O3-B4 21°; C2-O3-B4-O5 -172°; O3-B4-O5-H23 1°; O3-B4-C6-C7 -88°; O1-C2-O11-C12 1° | 4.72
4: O1-C2-O3-B4 22°; C2-O3-B4-O5 -136°; O3-B4-O5-H23 -174°; O3-B4-C6-C7 -39°; O1-C2-O11-C12 1°; hydrogen bond O5-H···N10 2.24 Å | 5.15
5: O1-C2-O3-B4 48°; C2-O3-B4-O5 -167°; O3-B4-O5-H23 4°; O3-B4-C6-C7 155°; O1-C2-O11-C12 -7° | 6.15

**CC(=O)OC1=CCC[C@@H]1OC(F)(F)F**

1: C1-C2-O4-C5 -173°; C2-O4-C5-C6 -130°; C8-C9-O10-C11 136°; C9-O10-C11-F12 -62° | 0.00
2: C1-C2-O4-C5 179°; C2-O4-C5-C6 3°; C8-C9-O10-C11 101°; C9-O10-C11-F12 -56° | 0.65
3: C1-C2-O4-C5 -173°; C2-O4-C5-C6 -129°; C8-C9-O10-C11 93°; C9-O10-C11-F12 -55° | 0.65
4: C1-C2-O4-C5 178°; C2-O4-C5-C6 7°; C8-C9-O10-C11 98°; C9-O10-C11-F12 -175° | 1.03